Conformers, calculated (isolated molecules, atoms numbered as in the SMILES, hydrogens last, ±0.004 eV)

**C[C@@H]1[C@@H](C(=O)Nc2cocn2)C[C@]2(B(O)O)SCC[C@@H]12**

conformer: shape | energy above the lowest (eV)
1: C2-C3-C4-O5 83°; C3-C4-N6-C7 177°; C4-N6-C7-C8 1°; C12-C13-B14-O15 -169°; C13-B14-O15-H31 -179°; hydrogen bond O16-H···O5 1.77 Å | 0.000
2: C2-C3-C4-O5 86°; C3-C4-N6-C7 177°; C4-N6-C7-C8 1°; C12-C13-B14-O15 -68°; C13-B14-O15-H31 -4° | 0.137
3: C2-C3-C4-O5 47°; C3-C4-N6-C7 -177°; C4-N6-C7-C8 -1°; C12-C13-B14-O15 -47°; C13-B14-O15-H31 -178° | 0.233
4: C2-C3-C4-O5 57°; C3-C4-N6-C7 -179°; C4-N6-C7-C8 1°; C12-C13-B14-O15 133°; C13-B14-O15-H31 -180° | 0.235
5: C2-C3-C4-O5 68°; C3-C4-N6-C7 178°; C4-N6-C7-C8 2°; C12-C13-B14-O15 129°; C13-B14-O15-H31 -180° | 0.240

**C[C@@H]1[C@@H](C(=O)Nc2csc(O)c2Br)CO[C@]1(O)N(C)C**

1: C2-C3-C4-O5 52°; C3-C4-N6-C7 180°; C4-N6-C7-C8 0°; S9-C10-O11-H28 -180°; O15-C16-O17-H31 86°; hydrogen bond O17-H···O5 1.86 Å | 0.000
2: C2-C3-C4-O5 -129°; C3-C4-N6-C7 177°; C4-N6-C7-C8 2°; S9-C10-O11-H28 3°; O15-C16-O17-H31 -51°; hydrogen bond N6-H···O17 1.95 Å | 0.086
3: C2-C3-C4-O5 129°; C3-C4-N6-C7 179°; C4-N6-C7-C8 3°; S9-C10-O11-H28 180°; O15-C16-O17-H31 -33° | 0.111
4: C2-C3-C4-O5 129°; C3-C4-N6-C7 -178°; C4-N6-C7-C8 0°; S9-C10-O11-H28 -180°; O15-C16-O17-H31 -33° | 0.112